Conformers, calculated (isolated molecules, atoms numbered as in the SMILES, hydrogens last, machine-learned potential, ±0.004 eV)

C[Si](C)(C)CC(=O)/N=C\C1CCC1:

conformer: shape | energy above the lowest (eV)
1: C1-Si2-C5-C6 -165°; Si2-C5-C6-O7 93°; C5-C6-N8-C9 -116°; N8-C9-C10-C11 146° | 0.000
2: C1-Si2-C5-C6 -171°; Si2-C5-C6-O7 88°; C5-C6-N8-C9 -118°; N8-C9-C10-C11 149° | 0.001
3: C1-Si2-C5-C6 -176°; Si2-C5-C6-O7 89°; C5-C6-N8-C9 123°; N8-C9-C10-C11 -146° | 0.010
4: C1-Si2-C5-C6 78°; Si2-C5-C6-O7 91°; C5-C6-N8-C9 -123°; N8-C9-C10-C11 32° | 0.015
5: C1-Si2-C5-C6 -77°; Si2-C5-C6-O7 -91°; C5-C6-N8-C9 125°; N8-C9-C10-C11 -56° | 0.075

C[Si](C)(C)CC(=O)/N=C/[C@@H]1CO1:

1: C1-Si2-C5-C6 -173°; Si2-C5-C6-O7 -82°; C5-C6-N8-C9 134°; N8-C9-C10-C11 -147° | 0.000
2: C1-Si2-C5-C6 -58°; Si2-C5-C6-O7 89°; C5-C6-N8-C9 131°; N8-C9-C10-C11 -148° | 0.020
3: C1-Si2-C5-C6 -169°; Si2-C5-C6-O7 95°; C5-C6-N8-C9 131°; N8-C9-C10-C11 -150° | 0.023
4: C1-Si2-C5-C6 56°; Si2-C5-C6-O7 85°; C5-C6-N8-C9 -134°; N8-C9-C10-C11 42° | 0.110
5: C1-Si2-C5-C6 171°; Si2-C5-C6-O7 83°; C5-C6-N8-C9 -134°; N8-C9-C10-C11 39° | 0.111

C[Si](C)(C)CC(=O)/N=C/Cl:

1: C1-Si2-C5-C6 176°; Si2-C5-C6-O7 83°; C5-C6-N8-C9 -136° | 0.000
2: C1-Si2-C5-C6 -177°; Si2-C5-C6-O7 85°; C5-C6-N8-C9 -136° | 0.001
3: C1-Si2-C5-C6 73°; Si2-C5-C6-O7 92°; C5-C6-N8-C9 -135° | 0.002
4: C1-Si2-C5-C6 -179°; Si2-C5-C6-O7 -4°; C5-C6-N8-C9 -127° | 0.115

C[Si](C)(C)CC(=O)/N=C\Cl:

1: C1-Si2-C5-C6 -57°; Si2-C5-C6-O7 88°; C5-C6-N8-C9 -97° | 0.000
2: C1-Si2-C5-C6 175°; Si2-C5-C6-O7 83°; C5-C6-N8-C9 -98° | 0.002
3: C1-Si2-C5-C6 -170°; Si2-C5-C6-O7 93°; C5-C6-N8-C9 117° | 0.026
4: C1-Si2-C5-C6 51°; Si2-C5-C6-O7 34°; C5-C6-N8-C9 94° | 0.056
5: C1-Si2-C5-C6 -68°; Si2-C5-C6-O7 18°; C5-C6-N8-C9 -95° | 0.074

C[Si](C)(C)CC(=O)/N=C/O:

1: C1-Si2-C5-C6 -65°; Si2-C5-C6-O7 84°; C5-C6-N8-C9 -152°; N8-C9-O10-H23 2° | 0.000
2: C1-Si2-C5-C6 -176°; Si2-C5-C6-O7 89°; C5-C6-N8-C9 -150°; N8-C9-O10-H23 2° | 0.001
3: C1-Si2-C5-C6 58°; Si2-C5-C6-O7 89°; C5-C6-N8-C9 153°; N8-C9-O10-H23 -2° | 0.016
4: C1-Si2-C5-C6 60°; Si2-C5-C6-O7 4°; C5-C6-N8-C9 146°; N8-C9-O10-H23 -2° | 0.107
5: C1-Si2-C5-C6 -61°; Si2-C5-C6-O7 0°; C5-C6-N8-C9 -179°; N8-C9-O10-H23 0° | 0.126

C[Si](C)(C)CC(=O)/N=C\O:

1: C1-Si2-C5-C6 -179°; Si2-C5-C6-O7 -90°; C5-C6-N8-C9 -179°; N8-C9-O10-H23 0°; hydrogen bond O10-H···O7 1.61 Å | 0.000
2: C1-Si2-C5-C6 175°; Si2-C5-C6-O7 -94°; C5-C6-N8-C9 -180°; N8-C9-O10-H23 1°; hydrogen bond O10-H···O7 1.61 Å | 0.000
3: C1-Si2-C5-C6 -67°; Si2-C5-C6-O7 87°; C5-C6-N8-C9 179°; N8-C9-O10-H23 0°; hydrogen bond O10-H···O7 1.61 Å | 0.000
4: C1-Si2-C5-C6 -180°; Si2-C5-C6-O7 -1°; C5-C6-N8-C9 -180°; N8-C9-O10-H23 0°; hydrogen bond O10-H···O7 1.63 Å | 0.134